Calculated tautomers (gas phase, 298.15 K, machine-learned potential, ±0.018 eV):

tautomer A: tautomer B; ΔH (A to B) (eV); ΔG (A to B) (eV); B at equilibrium (%)
C=CC(C=O)NCC=O: C=CC(C=O)NC=CO; 0.153; 0.172; <1
C=CC(=CO)NC=CO: C=CC(C=O)NC=CO; -0.155; -0.178; >99
C=CC(=CO)NCC=O: C=CC(C=O)NC=CO; 0.273; 0.215; <1
C=CC(F)N=CCCF: C=CC(F)NC=CCF; 0.036; 0.020; 32
C=CC(S)N=CCCO: C=CC(S)NC=CCO; 0.264; 0.235; <1
C=CCN=CCC: C=CCNC=CC; 0.172; 0.171; <1
C=CCN=CCC#CC: C=CCNC=CC#CC; -0.133; -0.109; 99
C=CCN=CCC(=C)C: C=CCNC=CC(=C)C; -0.035; -0.012; 61
C=CCN=CCC(=O)O: C=CCNC=CC(=O)O; -0.270; -0.258; >99
C=CCN=CC=C(O)O: C=CCNC=CC(=O)O; -0.616; -0.619; >99
C=CCN=CCC1CC1: C=CCNC=CC1CC1; 0.131; 0.151; <1